**Isomers (calculated, gas phase, 298.15 K)**

C8H6N6O2S (±0.7 kcal/mol):

| isomer | relative enthalpy (kcal/mol) |
| --- | --- |
| NC(=O)c1ccc(/N=C/Oc2nnsn2)nc1 | 0.0 |
| N#Cn1nnnc1CNc1ccc(OC=O)s1 | 51.8 |

C11H20N2S (±0.2 kcal/mol):

| isomer | relative enthalpy (kcal/mol) |
| --- | --- |
| C1C[C@H]2CSC[C@@]23CNCC[C@H]3CN1 | 0.0 |
| C1C[C@H]2CSC[C@]23CNCC[C@H]3CN1 | 1.1 |
| C1C[C@H]2CSC[C@]23CNCC[C@@H]3CN1 | 1.2 |
| C1C[C@H]2CSC[C@@]23CNCC[C@@H]3CN1 | 4.1 |

C9H18N2 (±0.5 kcal/mol):

| isomer | relative enthalpy (kcal/mol) |
| --- | --- |
| CN[C@H]1NC[C@H]2CC[C@H](C)[C@H]21 | 0.0 |
| C1CC[C@H]2NCCNC[C@@H]2C1 | 2.1 |
| CC(C)(C)[C@H]1CN[C@@H]2N[C@@H]2C1 | 17.7 |